**Bonds broken and formed, calculated (gas phase, 298.15 K, bond dissociation enthalpies in kJ/mol, ±2 kJ/mol)**

CC(C)c1ccccc1Cl + CCl -> CC(C)C + Clc1ccccc1Cl; broken C-C in CC(C)c1ccccc1Cl 427, C-Cl in CCl 350; formed C-C in CC(C)C 369, C-Cl in Clc1ccccc1Cl 404; ΔH 777 - 773 = 4 kJ/mol

CC#CC1CCCC1=O + F -> CC#CC1CCC(F)C1=O + [H][H]; broken C-H in CC#CC1CCCC1=O 384, F-H in F 570; formed C-F in CC#CC1CCC(F)C1=O 422, H-H in [H][H] 435; ΔH 954 - 857 = 97 kJ/mol